Conformers of C#CC/C=C/C=C\C=C/Cl, calculated (gas phase, atoms numbered as in the SMILES, hydrogens last, ±0.4 kJ/mol):

| conformer | shape | ΔE (kJ/mol) |
| --- | --- | --- |
| 1 | C2-C3-C4-C5 0°; C4-C5-C6-C7 -180°; C6-C7-C8-C9 180° | 0.0 |
| 2 | C2-C3-C4-C5 -122°; C4-C5-C6-C7 -179°; C6-C7-C8-C9 180° | 3.8 |
| 3 | C2-C3-C4-C5 -2°; C4-C5-C6-C7 -42°; C6-C7-C8-C9 172° | 13.2 |
| 4 | C2-C3-C4-C5 -123°; C4-C5-C6-C7 -43°; C6-C7-C8-C9 173° | 14.6 |